Computed geometry and vibrations of Cc1ccc([C@@H](CN)CCCO)cc1, C12H19NO (isolated molecules, Å, at the energy minimum)

Vibrational wavenumbers, cm⁻¹: 5, 28, 44, 65, 121, 142, 149, 183, 216, 231, 285, 294, 336, 350, 376, 401, 414, 476, 533, 545, 561, 650, 698, 735, 744, 795, 828, 849, 852, 858, 895, 937, 958, 964, 983, 1000, 1009, 1039, 1042, 1065, 1078, 1101, 1115, 1124, 1131, 1177, 1203, 1211, 1221, 1244, 1251, 1285, 1321, 1327, 1335, 1345, 1372, 1388, 1392, 1412, 1418, 1418, 1448, 1472, 1489, 1497, 1502, 1502, 1512, 1514, 1555, 1622, 1658, 1665, 2987, 3013, 3018, 3022, 3038, 3046, 3076, 3078, 3089, 3090, 3105, 3127, 3162, 3163, 3178, 3181, 3494, 3579, 3621
Zero-point energy: 7.999 eV
Entropy at 298.15 K (vibrations below 60 cm^-1 counted as 60): 505.5 J/(mol K)
Rotational constants (GHz): 1.607, 0.305, 0.288

33
Cc1ccc([C@@H](CN)CCCO)cc1 C12H19NO
C 0.41 1.36 -4.84
C 0.34 0.94 -3.40
C 0.16 -0.40 -3.06
C 0.12 -0.80 -1.72
C 0.25 0.13 -0.69
C 0.21 -0.30 0.75
C 1.56 -0.04 1.42
N 1.60 -0.66 2.75
C -0.94 0.37 1.55
C -2.05 -0.58 1.97
C -1.59 -1.65 2.95
O -0.97 -1.12 4.10
C 0.42 1.47 -1.04
C 0.47 1.87 -2.37
H -0.26 0.76 -5.46
H 0.14 2.41 -4.95
H 1.42 1.24 -5.24
H 0.05 -1.14 -3.84
H -0.02 -1.84 -1.48
H 0.05 -1.38 0.76
H 2.36 -0.40 0.76
H 1.70 1.03 1.54
H 1.74 -1.66 2.66
H 2.39 -0.32 3.27
H -0.53 0.84 2.44
H -1.37 1.17 0.94
H -2.49 -1.06 1.09
H -2.84 0.00 2.45
H -0.92 -2.36 2.44
H -2.45 -2.23 3.29
H -0.10 -0.81 3.82
H 0.51 2.22 -0.26
H 0.60 2.91 -2.61